Tautomers, computed (gas phase, 298.15 K, ±1.6 kJ/mol):

| tautomer A | tautomer B | ΔH (A to B) (kJ/mol) | ΔG (A to B) (kJ/mol) | B at equilibrium (%) |
| --- | --- | --- | --- | --- |
| CC1=CSCC1=O | Cc1cscc1O | 4 | 5 | 11 |
| N=C(O)c1ccsc1 | NC(=O)c1ccsc1 | -45 | -46 | >99 |
| N=C(O)C1=CSCC1=O | NC(=O)c1cscc1O | -62 | -64 | >99 |
| NC(=O)C1=CSCC1=O | NC(=O)c1cscc1O | -7 | -8 | 96 |
| N=C(O)c1cscc1O | NC(=O)c1cscc1O | -53 | -57 | >99 |
| NCC1=CSCC1=O | NCc1cscc1O | -13 | -9 | 97 |